Electron affinities of radicals (computed, isolated molecules, 298.15 K, ±1.7 kJ/mol)

radical	anion	electron affinity (kJ/mol)
CC(O)C[O]	CC(O)C[O-]	228.2
CC([O])CO	CC([O-])CO	235.6
[O]c1ncsn1	[O-]c1ncsn1	287.1